Calculated geometry and vibrations (isolated molecules, Å, at the energy minimum)

**C[Si](C)(C)/C(=C/C(F)(F)F)C1CC1, C9H15F3Si**

Harmonic vibrations (cm^-1): 24, 56, 56, 91, 111, 141, 155, 170, 174, 184, 195, 202, 208, 237, 244, 290, 358, 386, 425, 530, 558, 609, 625, 666, 680, 701, 704, 740, 766, 771, 801, 818, 843, 857, 860, 869, 878, 909, 952, 1050, 1061, 1095, 1127, 1128, 1166, 1188, 1208, 1229, 1287, 1288, 1295, 1311, 1346, 1418, 1459, 1462, 1463, 1470, 1472, 1475, 1480, 1516, 1675, 3028, 3028, 3029, 3107, 3109, 3112, 3114, 3116, 3124, 3143, 3147, 3158, 3179, 3235, 3253
Zero-point energy: 582.5 kJ/mol
Entropy at 298.15 K (vibrations below 60 cm^-1 counted as 60): 532.5 J/(mol K)
Rotational constants (GHz): 0.964, 0.467, 0.377

28
C9H15F3Si
H -1.20 -2.41 1.90
C -1.22 -0.37 0.99
C -0.95 2.70 1.18
C -1.34 -0.26 2.48
H 0.53 2.34 -0.35
C -0.17 1.79 0.27
F -0.99 3.94 0.65
H 1.56 -2.38 0.14
H -1.25 -0.84 -2.62
H -0.70 0.45 2.98
F -2.21 2.32 1.37
H 0.83 1.49 -2.73
H 0.02 -2.02 -2.93
H 2.28 1.42 -1.72
F -0.38 2.82 2.39
C -0.49 -1.46 -2.14
H 2.65 -0.99 0.29
H -2.32 -0.37 2.91
H -1.00 -2.19 -1.50
C 2.01 -1.54 -0.40
H 0.40 -1.53 1.98
C 1.55 0.81 -2.27
C -0.67 -1.46 1.88
Si 0.71 -0.43 -1.16
H 2.09 0.30 -3.06
H -2.13 -0.63 0.47
C -0.28 0.46 0.17
H 2.65 -1.96 -1.18

**C[Si](C)(C)/C(=C/CCO)C1CC1, C10H20OSi**

Harmonic vibrations (cm^-1): 25, 55, 64, 100, 122, 129, 151, 167, 181, 182, 192, 202, 223, 230, 253, 303, 322, 354, 374, 408, 486, 588, 632, 677, 683, 697, 704, 765, 767, 802, 822, 849, 854, 861, 862, 888, 899, 930, 939, 1021, 1036, 1057, 1090, 1095, 1124, 1134, 1154, 1210, 1212, 1228, 1241, 1284, 1285, 1292, 1340, 1359, 1384, 1417, 1427, 1458, 1462, 1463, 1470, 1472, 1478, 1480, 1484, 1517, 1519, 1660, 3004, 3026, 3026, 3026, 3033, 3103, 3104, 3106, 3108, 3109, 3112, 3114, 3120, 3130, 3132, 3142, 3147, 3230, 3243, 3801
Zero-point energy: 732.2 kJ/mol
Entropy at 298.15 K (vibrations below 60 cm^-1 counted as 60): 532.1 J/(mol K)
Rotational constants (GHz): 1.043, 0.532, 0.440

32
C10H20OSi
Si 1.43 -0.56 -0.92
C 0.64 -1.22 -2.48
H -2.53 1.19 0.22
C -0.39 1.57 -0.27
H 0.29 2.41 -0.16
H -2.11 2.95 0.03
H -1.50 0.68 -1.98
O -2.96 -0.87 1.62
H -0.18 -1.91 -2.25
H 3.03 -2.41 -0.66
H 3.23 1.11 -0.52
H 0.25 -0.42 -3.11
C -1.23 1.63 -1.53
C -1.85 1.93 -0.19
H 0.39 -1.19 1.68
C -0.09 -0.25 1.42
C 0.17 0.27 0.20
C 2.26 -1.97 -0.02
H 2.74 -1.65 0.90
H 1.55 -2.77 0.22
H 1.38 -1.78 -3.06
H 3.45 0.30 -2.08
H -0.41 0.40 3.41
C 2.71 0.72 -1.40
C -0.99 0.29 2.49
H -2.79 -0.27 3.54
H -1.07 2.44 -2.22
H -1.74 -1.63 3.12
H -1.38 1.27 2.22
C -2.14 -0.67 2.76
H 2.23 1.57 -1.90
H -2.39 -1.15 0.91

**C[Si](C)(C)/C(=C\CCO)C1CC1, C10H20OSi**

Harmonic vibrations (cm^-1): 33, 61, 72, 74, 124, 131, 148, 151, 160, 180, 186, 193, 221, 229, 253, 269, 329, 376, 390, 465, 490, 550, 596, 660, 679, 699, 702, 767, 777, 792, 832, 834, 860, 863, 872, 873, 903, 933, 940, 1019, 1035, 1048, 1080, 1096, 1136, 1148, 1150, 1203, 1211, 1230, 1246, 1287, 1291, 1300, 1334, 1369, 1378, 1398, 1430, 1455, 1459, 1460, 1467, 1469, 1470, 1477, 1484, 1511, 1521, 1663, 3002, 3026, 3026, 3027, 3030, 3091, 3100, 3102, 3105, 3107, 3111, 3118, 3120, 3131, 3137, 3139, 3152, 3226, 3242, 3801
Zero-point energy: 731.4 kJ/mol
Entropy at 298.15 K (vibrations below 60 cm^-1 counted as 60): 535.8 J/(mol K)
Rotational constants (GHz): 0.862, 0.637, 0.455

32
C10H20OSi
H -0.88 2.41 -3.02
C -1.50 1.31 -1.28
H -0.14 -3.07 -0.50
H 2.27 -1.17 -0.44
C 1.20 -2.21 -2.04
H -2.43 0.98 -1.75
H 2.13 -2.47 -2.52
C 1.22 -1.06 2.34
H 2.26 -0.82 2.09
H -0.24 -0.03 -2.46
C -1.06 2.60 -1.96
C 1.27 -1.38 -0.79
H 0.73 2.44 -1.25
C -0.45 0.25 -1.43
H 1.07 -2.13 2.15
H 1.10 -0.90 3.42
Si 0.01 -0.00 1.40
C -1.72 -0.48 1.92
H 0.23 1.93 2.91
O 0.09 3.15 -1.34
H -1.72 1.51 -0.23
C 0.26 -0.34 -0.45
H -1.84 3.36 -1.88
H 0.37 -2.05 -2.71
H -1.84 -0.35 2.99
H -0.28 2.49 1.31
H 1.39 2.04 1.59
C 0.36 1.78 1.83
H -1.91 -1.53 1.68
H 1.62 -3.53 -0.29
H -2.48 0.11 1.42
C 0.90 -2.84 -0.71